Computed heats of reaction (gas phase, 298.15 K, ±2 kJ/mol)

| reaction | ΔH (kJ/mol) |
| --- | --- |
| COCC(=C=O)CCO + methane, C = CCOC + O=C=CCCO | 23 |
| COCC(=C=O)CCO = COCC(=C=O)CC=O + hydrogen, [H][H] | 85 |
| COCC(=C=O)CCO + chlorine, ClCl = COCC(=C=O)CC(O)Cl + hydrogen chloride, Cl | -142 |
| COCC(=C=O)CCO = C=CC(=C=O)COC + water, O | 34 |
| COCC(=C=O)CCO + chlorine, ClCl = COCC(=C=O)C(Cl)CO + hydrogen chloride, Cl | -128 |
| COCC(=C=O)CCO + methane, C = 1-propanol, CCCO + COCC=C=O | 28 |
| COCC(C)=C=O + methane, C = ethane, CC + COCC=C=O | 15 |
| COCC(C)=C=O + methane, C = CC(C)=C=O + dimethyl ether, COC | 26 |
| COCC(C)=C=O + chlorine, ClCl = COCC(=C=O)CCl + hydrogen chloride, Cl | -118 |
| COCC(C)=C=O + chlorine, ClCl = CC(=C=O)COCCl + hydrogen chloride, Cl | -136 |
| COCCC=C=O + chlorine, ClCl = COCC(Cl)C=C=O + hydrogen chloride, Cl | -123 |
| COCCC=C=O + chlorine, ClCl = COC(Cl)CC=C=O + hydrogen chloride, Cl | -145 |
| COCCC=C=O + methane, C = ketene, C=C=O + CCCOC | 6 |
| COCCC=C=O + methane, C = CC=C=O + CCOC | 13 |
| CP(C)CC=C=O + chlorine, ClCl = CP(CCl)CC=C=O + hydrogen chloride, Cl | -116 |
| CP(C)CC=C=O + methane, C = CC=C=O + CP(C)C | 9 |
| CP(C)CC=C=O + chlorine, ClCl = CP(C)C(Cl)C=C=O + hydrogen chloride, Cl | -121 |
| CP(C)CC=C=O + methane, C = ketene, C=C=O + CCP(C)C | 8 |